Bond lengths and angles of O/N=C(\Cc1ccc(F)cc1)C(F)F (calculated, gas phase, atoms numbered as in the SMILES, hydrogens last)

bond	length (Å)
O1-N2	1.391
N2=C3	1.277
C3-C4	1.502
C4-C5	1.514
C5:C6	1.394
C6:C7	1.390
C7:C8	1.383
C8-F9	1.344
C8:C10	1.382
C10:C11	1.390
C3-C12	1.496
C12-F13	1.360
C12-F14	1.360
C11:C5	1.394

angle	value (degrees)
O1-N2-C3	111.8
N2-C3-C4	126.9
N2-C3-C12	113.0
C4-C3-C12	120.1
C3-C4-C5	112.9
C4-C5-C6	120.5
C4-C5-C11	120.6
C6-C5-C11	118.9
C5-C6-C7	121.0
C6-C7-C8	118.5
C7-C8-F9	118.9
C7-C8-C10	122.2
F9-C8-C10	118.9
C8-C10-C11	118.5